Heats of reaction (computed, isolated molecules, 298.15 K, machine-learned potential, ±0.03 eV):

{"reaction": "CN(C)N1CCN(C(F)(F)F)CC1 + chlorine (ClCl) -> CN(C)N1CCN(C(F)(F)F)C(Cl)C1 + hydrogen chloride (Cl)", "type": "chlorination of a saturated carbon", "heat_of_reaction_ev": -1.312, "delta_g_ev": -1.282}
{"reaction": "CN(C)N1CCN(C(F)(F)F)CC1 + chlorine (ClCl) -> CN(C)N1CCN(C(F)(F)F)CC1Cl + hydrogen chloride (Cl)", "type": "chlorination of a saturated carbon", "heat_of_reaction_ev": -1.441, "delta_g_ev": -1.414}